Isomers, computed (gas phase, 298.15 K):

C11H11F2NO (±0.03 eV)

{"isomer": "CC(=O)N/C=C\\c1cccc(C(F)F)c1", "enthalpy_above_the_lowest_of_these_ev": 0.000}
{"isomer": "N#Cc1ccc(C[C@@H](CO)C(F)F)cc1", "enthalpy_above_the_lowest_of_these_ev": 0.319}

C8H8N2O2S (±0.01 eV)

{"isomer": "O=[N+]([O-])c1ccc([C@@H]2N[C@H]2S)cc1", "enthalpy_above_the_lowest_of_these_ev": 0.000}
{"isomer": "O=[N+]([O-])c1ccc([C@@H]2N[C@@H]2S)cc1", "enthalpy_above_the_lowest_of_these_ev": 0.088}

C9H17BO2 (±0.01 eV)

{"isomer": "OB(O)[C@@H]1CCC[C@@H]2CCC[C@H]21", "enthalpy_above_the_lowest_of_these_ev": 0.000}
{"isomer": "OB(O)[C@@H]1CCC[C@H]2CCC[C@H]21", "enthalpy_above_the_lowest_of_these_ev": 0.053}
{"isomer": "OB(O)[C@@H]1CCC[C@@H]2CCC[C@@H]21", "enthalpy_above_the_lowest_of_these_ev": 0.108}
{"isomer": "OB(O)[C@@H]1CCC[C@H]2CCC[C@@H]21", "enthalpy_above_the_lowest_of_these_ev": 0.210}